**Computed deprotonation enthalpies (isolated molecules, 298.15 K, from a machine-learned potential, ±1.8 kJ/mol)**

O=[N+]([O-])CNCCO:

| ion formed | atom | deprotonation enthalpy (kJ/mol) |
| --- | --- | --- |
| O=[N+]([O-])[CH-]NCCO | C | 1442.5 |
| O=[N+]([O-])CNCC[O-] | O | 1523.1 |

NCSCC(=O)O:

| ion formed | atom | deprotonation enthalpy (kJ/mol) |
| --- | --- | --- |
| NCSCC(=O)[O-] | O | 1400.9 |
| NCS[CH-]C(=O)O | C | 1472.7 |

SC=CC=NCl:

| ion formed | atom | deprotonation enthalpy (kJ/mol) |
| --- | --- | --- |
| [S-]C=CC=NCl | S | 1357.9 |